Electron affinities of radicals (computed, isolated molecules, 298.15 K, from a machine-learned potential, ±0.03 eV)

radical                             anion                                electron affinity (eV)
[CH2]S(=O)(=O)C1CCC2OCCCC21         [CH2-]S(=O)(=O)C1CCC2OCCCC21         2.477
CS(=O)(=O)[C]1CCC2OCCCC12           CS(=O)(=O)[C-]1CCC2OCCCC12           1.789
[CH2]S(=O)(=O)C1CCCC(C=Nc2cncs2)C1  [CH2-]S(=O)(=O)C1CCCC(C=Nc2cncs2)C1  2.437
CS(=O)(=O)[C]1CCCC(C=Nc2cncs2)C1    CS(=O)(=O)[C-]1CCCC(C=Nc2cncs2)C1    2.089